Calculated reaction enthalpies from bond strengths (gas phase, 298.15 K, bond dissociation enthalpies in kcal/mol, ±0.5 kcal/mol)

CC(C)(S)CCO + hydrogen fluoride, F -> fluoromethane, CF + CC(S)CCO: ΔH 16.0 kcal/mol
  broken: C-C in CC(C)(S)CCO 82.4, F-H in hydrogen fluoride, F 136.3
  formed: C-F in fluoromethane, CF 110.3, C-H in CC(S)CCO 92.4

CC(C)(S)CCl + chloromethane, CCl -> chloroethane, CCCl + CC(C)(S)Cl: ΔH -0.7 kcal/mol
  broken: C-C in CC(C)(S)CCl 82.8, C-Cl in chloromethane, CCl 83.6
  formed: C-C in chloroethane, CCCl 89.2, C-Cl in CC(C)(S)Cl 77.9

CC(C)(S)C[N+](=O)[O-] + methane, C -> ethane, CC + CC(S)C[N+](=O)[O-]: ΔH 4.8 kcal/mol
  broken: C-C in CC(C)(S)C[N+](=O)[O-] 82.1, C-H in methane, C 104.7
  formed: C-C in ethane, CC 90.0, C-H in CC(S)C[N+](=O)[O-] 92.0

CC(C)(S)Cc1ccccc1 + chloromethane, CCl -> ethane, CC + CC(S)(Cl)Cc1ccccc1: ΔH -0.5 kcal/mol
  broken: C-C in CC(C)(S)Cc1ccccc1 83.3, C-Cl in chloromethane, CCl 83.6
  formed: C-C in ethane, CC 90.0, C-Cl in CC(S)(Cl)Cc1ccccc1 77.4